Reaction enthalpies from bond strengths (computed, gas phase, 298.15 K, bond dissociation enthalpies in kcal/mol, ±0.5 kcal/mol)

N#Cc1ccc(C2CN2C2CO2)cc1 + hydrogen chloride (Cl) -> chlorooxirane (ClC1CO1) + N#Cc1ccc(C2CN2)cc1; broken C-N in N#Cc1ccc(C2CN2C2CO2)cc1 91.2, Cl-H in hydrogen chloride (Cl) 103.0; formed C-Cl in chlorooxirane (ClC1CO1) 89.2, N-H in N#Cc1ccc(C2CN2)cc1 95.4; ΔH 194.2 - 184.6 = 9.6 kcal/mol

NC(=O)N1CC1 + hydrogen peroxide (OO) -> NC(=O)N1CC1O + water (O); broken C-H in NC(=O)N1CC1 104.8, O-O in hydrogen peroxide (OO) 50.1; formed C-O in NC(=O)N1CC1O 104.3, H-O in water (O) 118.6; ΔH 154.9 - 222.9 = -68.0 kcal/mol

NC(=O)N1CC1c1cccs1 + ammonia (N) -> NN1CC1c1cccs1 + formamide (NC=O); broken N-C in NC(=O)N1CC1c1cccs1 86.1, N-H in ammonia (N) 107.2; formed N-N in NN1CC1c1cccs1 62.3, C-H in formamide (NC=O) 93.8; ΔH 193.3 - 156.1 = 37.2 kcal/mol

NN1CC1 + chloromethane (CCl) -> methylamine (CN) + ClN1CC1; broken N-N in NN1CC1 61.1, C-Cl in chloromethane (CCl) 83.6; formed N-C in methylamine (CN) 84.2, N-Cl in ClN1CC1 55.8; ΔH 144.7 - 140.0 = 4.7 kcal/mol

NN1CC1Cc1ccccc1 + ammonia (N) -> hydrazine (NN) + c1ccc(CC2CN2)cc1; broken N-N in NN1CC1Cc1ccccc1 62.4, N-H in ammonia (N) 107.2; formed N-N in hydrazine (NN) 65.4, N-H in c1ccc(CC2CN2)cc1 94.8; ΔH 169.6 - 160.2 = 9.4 kcal/mol